# Electron affinities of radicals, computed (gas phase, 298.15 K, from a machine-learned potential, ±2 kJ/mol)

| radical | anion | electron affinity (kJ/mol) |
| --- | --- | --- |
| [NH]Cc1ncccc1C1CC1 | [NH-]Cc1ncccc1C1CC1 | 104.3 |
| [NH]c1ccc(-c2cccnc2)cc1 | [NH-]c1ccc(-c2cccnc2)cc1 | 198.1 |
| [NH]c1ccc(-c2cccnc2[N+](=O)[O-])cc1 | [NH-]c1ccc(-c2cccnc2[N+](=O)[O-])cc1 | 225.4 |
| NCc1ncccc1[CH]C(=O)O | NCc1ncccc1[CH-]C(=O)O | 232.4 |
| NCc1ncccc1CC([O])=O | NCc1ncccc1CC(=O)[O-] | 372.7 |
| NCc1ncccc1C([O])=O | NCc1ncccc1C(=O)[O-] | 384.6 |